# Computed tautomeric equilibria (isolated molecules, 298.15 K, ±1.4 to 4 kJ/mol)

tautomer A: tautomer B, ΔH (A to B) (kJ/mol), ΔG (A to B) (kJ/mol)
- CCC(=O)OC(=O)Cc1ccc(C)cc1: CCC(=O)OC(O)=Cc1ccc(C)cc1, 62, 62
- CCC(=O)OC(=O)Cc1ccc(C)cc1: CC=C(O)OC(=O)Cc1ccc(C)cc1, 79, 79
- CCC(=O)OC(=O)Cc1ccc(C)cc1: CC=C(O)OC(O)=Cc1ccc(C)cc1, 169, 169
- CC(=O)CC1CN1: C=C(O)CC1CN1, 37, 42
- CC(=O)CC1CN1: CC(O)=CC1CN1, 38, 41
- CC(=O)C(N)C(=O)OC[N+](=O)[O-]: CC(O)C(=N)C(=O)OC=[N+]([O-])O, 104, 103
- CC(=O)C(N)C(=O)OC[N+](=O)[O-]: CC(O)C(=N)C(=O)OC[N+](=O)[O-], 35, 36
- CC(=O)C(N)C(=O)OC[N+](=O)[O-]: CC(=O)C(=N)C(O)OC[N+](=O)[O-], 68, 69
- C=CCC(=O)c1cccc(C)c1: C=CC=C(O)c1cccc(C)c1, 25, 26
- C=CCC(=O)c1cccc(C)c1: CC=CC(=O)c1cccc(C)c1, -15, -16
- CC(C)c1cc(C(C)(C)C)ccn1: CC(C)=C1C=C(C(C)(C)C)C=CN1, 94, 89
- CC(=O)C(C(C)C)P(C)c1nnn(C(C)(CN)C(C)(C)C)n1: C=C(O)C(C(C)C)P(C)c1nnn(C(C)(CN)C(C)(C)C)n1, 55, 55
- CC(=O)C(C(C)C)P(C)c1nnn(C(C)(CN)C(C)(C)C)n1: CC(O)=C(C(C)C)P(C)c1nnn(C(C)(CN)C(C)(C)C)n1, 48, 49
- CC(Cc1ccccc1)C[N+](=O)[O-]: CC(C=[N+]([O-])O)Cc1ccccc1, 50, 47
- CC(C)CNC(=O)C(N)c1ccccc1: CC(C)CNC(O)C(=N)c1ccccc1, 87, 89
- CC(C)CNC(=O)C(N)c1ccccc1: CC(C)CNC(O)=C(N)c1ccccc1, 87, 88
- CC(C)CNC(=O)C(N)c1ccccc1: CC(C)CN=C(O)C(N)c1ccccc1, 65, 65